Relaxed molecules, computed positions (Å). Atoms in no particular order

atom,x (Å),y (Å),z (Å)
C1,2.126,2.814,-0.728
C2,3.638,0.259,0.050
H3,0.719,-0.323,1.316
C4,-2.354,-2.841,-0.041
C5,-3.458,-0.929,-0.980
C6,-2.230,-0.289,-1.103
H7,3.663,-0.606,0.716
H8,-0.233,-2.698,0.155
Si9,2.266,1.439,0.525
C10,0.638,0.473,0.560
H11,4.610,0.752,0.115
H12,0.237,0.574,-1.554
H13,-5.486,-2.531,-0.904
O14,-0.370,1.408,0.963
H15,1.726,2.759,2.531
H16,-4.721,-3.847,-0.247
C17,-1.045,-0.905,-0.700
H18,3.032,3.423,-0.741
H19,-2.190,0.706,-1.528
H20,3.472,2.748,2.251
C21,-3.534,-2.215,-0.448
H22,1.974,2.426,-1.736
H23,3.521,-0.105,-0.971
C24,-1.135,-2.191,-0.165
H25,-2.396,-3.839,0.377
H26,2.681,1.343,2.965
H27,-1.215,0.946,0.963
N28,-4.771,-2.843,-0.268
H29,1.284,3.463,-0.486
C30,2.567,2.138,2.227
H31,-4.362,-0.427,-1.300
H32,1.066,-0.895,-1.039
C33,0.276,-0.189,-0.773

Bonds of each atom but hydrogen, with their lengths:
C1: Si9 1.866, H18 1.092, H22 1.091, H29 1.090
C2: H7 1.092, Si9 1.871, H11 1.092, H23 1.090
C4: C21 1.396, C24 1.387, H25 1.083
C5: C6 1.390, C21 1.394, H31 1.082
C6: C5 1.390, C17 1.395, H19 1.083
Si9: C1 1.866, C2 1.871, C10 1.893, C30 1.864
C10: H3 1.101, Si9 1.893, O14 1.433, C33 1.532
O14: C10 1.433, H27 0.963
C17: C6 1.395, C24 1.396, C33 1.504
C21: C4 1.396, C5 1.394, N28 1.399
C24: C4 1.387, H8 1.083, C17 1.396
N28: H13 1.007, H16 1.005, C21 1.399
C30: Si9 1.864, H15 1.089, H20 1.092, H26 1.091
C33: C10 1.532, H12 1.093, C17 1.504, H32 1.092

Aromatic bonds: C4:C21, C4:C24, C5:C6, C5:C21, C6:C17, C17:C24

SMILES: C[Si](C)(C)[C@@H](O)Cc1ccc(N)cc1

Atoms in the order of the SMILES: C1, Si9, C2, C30, C10, O14, C33, C17, C6, C5, C21, N28, C4, C24

---

atom,x (Å),y (Å),z (Å)
H1,0.458,4.423,-1.114
H2,-1.176,0.957,-0.319
C3,-2.366,-3.434,0.714
C4,-1.767,-1.048,0.162
C5,-0.840,-0.034,-0.043
H6,-1.991,-4.195,1.396
C7,1.471,1.365,-1.525
H8,0.344,-3.560,0.957
H9,1.496,1.813,1.901
H10,0.907,2.921,-2.848
H11,1.793,0.718,-2.328
H12,-3.299,-3.044,1.117
C13,0.934,-1.556,0.468
H14,0.624,3.961,1.170
N15,0.517,3.455,-0.860
H16,1.990,-1.763,0.595
C17,0.982,2.572,-1.829
H18,2.520,0.408,0.070
C19,1.305,1.981,0.850
C20,0.003,-2.573,0.673
H21,-2.823,-0.839,0.044
H22,-2.595,-3.922,-0.234
C23,0.525,-0.277,0.108
C24,1.531,0.840,-0.112
C25,0.820,3.166,0.466
C26,-1.359,-2.335,0.521

Bonds of each atom but hydrogen, with their lengths:
C3: H6 1.089, H12 1.089, H22 1.091, C26 1.503
C4: C5 1.389, H21 1.083, C26 1.397
C5: H2 1.082, C4 1.389, C23 1.395
C7: H11 1.080, C17 1.337, C24 1.509
C13: H16 1.084, C20 1.394, C23 1.390
N15: H1 1.003, C17 1.391, C25 1.391
C17: C7 1.337, H10 1.080, N15 1.391
C19: H9 1.081, C24 1.509, C25 1.337
C20: H8 1.082, C13 1.394, C26 1.391
C23: C5 1.395, C13 1.390, C24 1.519
C24: C7 1.509, H18 1.094, C19 1.509, C23 1.519
C25: H14 1.080, N15 1.391, C19 1.337
C26: C3 1.503, C4 1.397, C20 1.391

Double bonds: C7=C17, C19=C25
Aromatic bonds: C4:C5, C4:C26, C5:C23, C13:C20, C13:C23, C20:C26

SMILES: Cc1ccc(C2C=CNC=C2)cc1

Atoms in the order of the SMILES: C3, C26, C4, C5, C23, C24, C19, C25, N15, C17, C7, C13, C20

---

atom,x (Å),y (Å),z (Å)
H1,-0.473,-2.958,2.929
C2,-0.108,-1.554,1.348
C3,0.103,-2.051,2.750
C4,-1.542,-1.479,0.868
C5,-1.308,0.781,-0.153
H6,1.379,2.420,-0.229
O7,-1.215,1.266,0.952
H8,-2.155,-1.062,1.668
C9,-1.677,-0.663,-0.398
C10,2.373,1.819,-1.976
H11,-1.037,-1.052,-1.191
N12,-1.196,1.548,-1.320
C13,-0.066,1.967,-1.713
H14,1.158,-2.229,2.930
C15,3.263,1.932,-2.780
H16,1.254,0.708,-0.575
H17,-2.701,-0.683,-0.776
C18,1.261,1.696,-1.039
H19,-0.263,-1.292,3.443
O20,0.817,-1.227,0.635
H21,-0.042,2.588,-2.605
H22,-1.887,-2.503,0.706
H23,4.058,2.027,-3.477

Bonds of each atom but hydrogen, with their lengths:
C2: C3 1.502, C4 1.514, O20 1.213
C3: H1 1.089, C2 1.502, H14 1.085, H19 1.091
C4: C2 1.514, H8 1.091, C9 1.512, H22 1.093
C5: O7 1.210, C9 1.510, N12 1.401
O7: C5 1.210
C9: C4 1.512, C5 1.510, H11 1.091, H17 1.092
C10: C15 1.205, C18 1.459
N12: C5 1.401, C13 1.268
C13: N12 1.268, C18 1.513, H21 1.087
C15: C10 1.205, H23 1.062
C18: H6 1.093, C10 1.459, C13 1.513, H16 1.092
O20: C2 1.213

Double bonds: C2=O20, C5=O7, N12=C13
Triple bond: C10#C15

SMILES: C#CC/C=N\C(=O)CCC(C)=O

Atoms in the order of the SMILES: C15, C10, C18, C13, N12, C5, O7, C9, C4, C2, C3, O20

---

atom,x (Å),y (Å),z (Å)
C1,-1.319,2.737,-1.096
H2,-0.122,-1.749,2.674
O3,1.802,0.853,-0.977
H4,1.425,-2.618,2.392
C5,0.635,-1.386,0.012
O6,-1.587,-2.698,0.505
H7,-1.197,-0.640,-0.630
S8,-0.120,-2.884,0.587
H9,-0.040,-3.527,2.855
C10,-0.128,-0.466,-0.569
C11,0.398,0.809,-1.138
H12,-0.122,2.034,0.616
H13,1.710,-1.309,0.093
C14,0.340,-2.665,2.312
H15,0.138,0.856,-2.202
H16,-2.002,3.306,-0.481
H17,2.097,1.701,-1.317
C18,-0.233,1.997,-0.462
O19,0.024,3.239,-1.124
H20,-1.699,2.405,-2.053

Bonds of each atom but hydrogen, with their lengths:
C1: H16 1.081, C18 1.459, O19 1.434, H20 1.082
O3: C11 1.414, H17 0.960
C5: S8 1.773, C10 1.329, H13 1.081
O6: S8 1.481
S8: C5 1.773, O6 1.481, C14 1.799
C10: C5 1.329, H7 1.085, C11 1.492
C11: O3 1.414, C10 1.492, H15 1.096, C18 1.505
C14: H2 1.088, H4 1.089, S8 1.799, H9 1.087
C18: C1 1.459, C11 1.505, H12 1.084, O19 1.431
O19: C1 1.434, C18 1.431

Double bonds: C5=C10, O6=S8

SMILES: C[S@@](=O)/C=C/[C@H](O)[C@@H]1CO1

Atoms in the order of the SMILES: C14, S8, O6, C5, C10, C11, O3, C18, C1, O19

---

atom,x (Å),y (Å),z (Å)
C1,-1.721,-2.115,0.952
H2,-0.002,0.686,-4.252
C3,-0.223,0.120,-2.178
N4,0.069,-0.156,1.478
H5,0.822,0.034,3.782
C6,1.179,1.889,-2.940
C7,-0.410,-0.888,2.481
C8,1.582,2.176,-1.649
C9,1.068,1.414,-0.609
H10,-0.085,-1.243,4.465
N11,-1.256,-1.388,-0.071
H12,2.281,2.981,-1.474
H13,-0.922,-0.681,-2.366
N14,0.015,-0.562,3.736
H15,-1.734,-2.512,3.067
C16,0.283,0.874,-3.228
F17,1.674,2.621,-3.951
C18,-0.376,-0.437,0.247
C19,-1.338,-1.916,2.260
C20,0.164,0.381,-0.863
H21,-2.435,-2.889,0.703
H22,1.364,1.611,0.410

Bonds of each atom but hydrogen, with their lengths:
C1: N11 1.338, C19 1.377, H21 1.082
C3: H13 1.080, C16 1.388, C20 1.395
N4: C7 1.331, C18 1.339
C6: C8 1.383, C16 1.384, F17 1.343
C7: N4 1.331, N14 1.365, C19 1.402
C8: C6 1.383, C9 1.388, H12 1.080
C9: C8 1.388, C20 1.396, H22 1.079
N11: C1 1.338, C18 1.334
N14: H5 1.004, C7 1.365, H10 1.003
C16: H2 1.079, C3 1.388, C6 1.384
F17: C6 1.343
C18: N4 1.339, N11 1.334, C20 1.481
C19: C1 1.377, C7 1.402, H15 1.079
C20: C3 1.395, C9 1.396, C18 1.481

Aromatic bonds: C1:N11, C1:C19, C3:C16, C3:C20, N4:C7, N4:C18, C6:C8, C6:C16, C7:C19, C8:C9, C9:C20, N11:C18

SMILES: Nc1ccnc(-c2ccc(F)cc2)n1

Atoms in the order of the SMILES: N14, C7, C19, C1, N11, C18, C20, C3, C16, C6, F17, C8, C9, N4

---

atom,x (Å),y (Å),z (Å)
H1,0.880,-0.609,1.237
H2,2.023,-0.174,-1.002
N3,-0.711,1.310,2.263
C4,0.551,0.151,0.536
H5,-0.539,1.926,0.278
C6,0.952,-0.009,-0.897
C7,-0.209,1.162,0.971
O8,0.797,-1.675,-2.618
C9,0.281,-1.152,-1.647
H10,-0.235,0.759,2.960
H11,-1.321,-1.092,-0.356
H12,-0.814,2.265,2.562
N13,-0.941,-1.511,-1.183
H14,-1.433,-2.250,-1.651
H15,0.718,0.900,-1.454

Bonds of each atom but hydrogen, with their lengths:
N3: C7 1.394, H10 1.008, H12 1.006
C4: H1 1.085, C6 1.497, C7 1.338
C6: H2 1.089, C4 1.497, C9 1.523, H15 1.091
C7: N3 1.394, C4 1.338, H5 1.083
O8: C9 1.218
C9: C6 1.523, O8 1.218, N13 1.356
N13: C9 1.356, H11 1.002, H14 1.004

Double bonds: C4=C7, O8=C9

SMILES: N/C=C/CC(N)=O

Atoms in the order of the SMILES: N3, C7, C4, C6, C9, N13, O8

---

atom,x (Å),y (Å),z (Å)
H1,-2.421,0.645,-2.485
C2,2.348,-0.986,0.431
H3,2.214,-2.421,-1.268
H4,-1.530,1.846,-1.394
C5,-1.822,1.192,1.766
C6,1.332,-0.509,-0.558
H7,-2.396,1.715,2.513
H8,-0.280,-0.654,0.809
H9,-0.414,2.761,1.623
C10,-1.701,0.824,-1.700
H11,1.693,0.022,-1.428
C12,-0.005,-0.041,-0.058
H13,-2.178,0.233,1.425
C14,-1.052,-0.184,-1.125
H15,2.068,-0.967,1.475
C16,1.650,-1.972,-0.465
O17,0.157,1.306,0.376
H18,-1.236,-1.205,-1.443
H19,3.386,-0.769,0.234
C20,-0.723,1.780,1.291
H21,0.909,-2.619,-0.016

Bonds of each atom but hydrogen, with their lengths:
C2: C6 1.496, H15 1.081, C16 1.504, H19 1.079
C5: H7 1.078, H13 1.078, C20 1.334
C6: C2 1.496, H11 1.081, C12 1.502, C16 1.500
C10: H1 1.080, H4 1.080, C14 1.330
C12: C6 1.502, H8 1.097, C14 1.502, O17 1.424
C14: C10 1.330, C12 1.502, H18 1.085
C16: C2 1.504, H3 1.079, C6 1.500, H21 1.081
O17: C12 1.424, C20 1.355
C20: C5 1.334, H9 1.081, O17 1.355

Double bonds: C5=C20, C10=C14

SMILES: C=CO[C@@H](C=C)C1CC1

Atoms in the order of the SMILES: C5, C20, O17, C12, C14, C10, C6, C2, C16

---

atom,x (Å),y (Å),z (Å)
H1,-0.323,1.565,-1.786
H2,-0.335,-3.972,-0.090
H3,1.307,-1.221,-2.260
H4,1.236,2.749,1.203
H5,-0.390,3.177,0.692
H6,1.510,-2.688,-1.280
H7,-1.188,-4.397,-1.585
C8,-1.131,-3.672,-0.775
H9,0.256,-1.654,0.691
P10,-0.841,-1.997,-1.474
H11,0.915,-2.797,-2.951
C12,-0.504,-1.116,0.113
N13,-0.040,0.232,-0.189
O14,-0.074,2.494,-1.882
H15,-1.417,-1.103,0.716
H16,-2.082,-3.691,-0.243
C17,0.939,2.693,-0.923
H18,-0.816,1.201,3.908
H19,1.787,2.028,-1.104
C20,-0.015,1.083,0.752
C21,0.440,2.492,0.500
C22,0.892,-2.203,-2.038
C23,-0.440,1.713,3.029
H24,1.281,3.720,-1.037
O25,-0.409,0.729,2.001
H26,0.555,2.102,3.239
H27,-1.110,2.533,2.775

Bonds of each atom but hydrogen, with their lengths:
C8: H2 1.092, H7 1.089, P10 1.838, H16 1.090
P10: C8 1.838, C12 1.846, C22 1.834
C12: H9 1.096, P10 1.846, N13 1.457, H15 1.094
N13: C12 1.457, C20 1.269
O14: H1 0.967, C17 1.409
C17: O14 1.409, H19 1.093, C21 1.521, H24 1.088
C20: N13 1.269, C21 1.502, O25 1.357
C21: H4 1.093, H5 1.093, C17 1.521, C20 1.502
C22: H3 1.089, H6 1.092, P10 1.834, H11 1.089
C23: H18 1.085, O25 1.423, H26 1.089, H27 1.089
O25: C20 1.357, C23 1.423

Double bond: N13=C20

SMILES: CO/C(CCO)=N\CP(C)C

Atoms in the order of the SMILES: C23, O25, C20, C21, C17, O14, N13, C12, P10, C22, C8